A relaxed molecule, calculated positions (bohr). Atoms in the order of the SMILES, hydrogens last

## C=CCC(=O)O[C@H](C)Cc1ccc(C#N)cc1

Double bonds: C1=C2, C4=O5
Triple bond: C14#N15
Aromatic bonds: C10:C11, C10:C17, C11:C12, C12:C13, C13:C16, C16:C17

C7 [C@H]: H23, C8, C9 anticlockwise seen from O6

C1: at (1.075, -3.594, -5.866)
C2: at (1.355, -1.144, -5.372)
C3: at (3.348, -0.121, -3.642)
C4: at (2.229, 1.634, -1.690)
O5: at (0.588, 3.149, -2.114)
O6: at (3.347, 1.312, 0.577)
C7: at (2.367, 2.774, 2.663)
C8: at (4.610, 3.776, 4.119)
C9: at (0.699, 1.041, 4.256)
C10: at (-1.428, -0.078, 2.748)
C11: at (-3.653, 1.280, 2.352)
C12: at (-5.550, 0.334, 0.813)
C13: at (-5.232, -2.010, -0.355)
C14: at (-7.168, -2.991, -1.979)
N15: at (-8.726, -3.784, -3.298)
C16: at (-3.028, -3.398, 0.042)
C17: at (-1.149, -2.427, 1.589)
H18: at (-0.386, -4.255, -7.130)
H19: at (2.301, -4.996, -5.025)
H20: at (0.101, 0.234, -6.218)
H21: at (4.389, -1.631, -2.715)
H22: at (4.703, 1.011, -4.717)
H23: at (1.240, 4.308, 1.883)
H24: at (5.786, 2.223, 4.781)
H25: at (5.750, 5.005, 2.931)
H26: at (3.966, 4.852, 5.751)
H27: at (1.880, -0.457, 5.042)
H28: at (-0.041, 2.147, 5.833)
H29: at (-3.890, 3.110, 3.232)
H30: at (-7.262, 1.399, 0.497)
H31: at (-2.794, -5.208, -0.874)
H32: at (0.572, -3.494, 1.882)